Computed conformers of CN(CCF)C(=O)Cc1cccs1 (gas phase, atoms numbered as in the SMILES, hydrogens last, from a machine-learned potential, ±0.4 kJ/mol):

conformer,shape,energy above the lowest (kJ/mol)
1,C1-N2-C3-C4 -87°; N2-C3-C4-F5 64°; C1-N2-C6-O7 170°; N2-C6-C8-C9 73°; C6-C8-C9-C10 36°,0.0
2,C1-N2-C3-C4 -88°; N2-C3-C4-F5 63°; C1-N2-C6-O7 174°; N2-C6-C8-C9 -76°; C6-C8-C9-C10 -32°,0.5
3,C1-N2-C3-C4 -96°; N2-C3-C4-F5 64°; C1-N2-C6-O7 178°; N2-C6-C8-C9 -73°; C6-C8-C9-C10 -37°,0.8
4,C1-N2-C3-C4 -100°; N2-C3-C4-F5 64°; C1-N2-C6-O7 -179°; N2-C6-C8-C9 -72°; C6-C8-C9-C10 129°,1.4
5,C1-N2-C3-C4 -74°; N2-C3-C4-F5 68°; C1-N2-C6-O7 -1°; N2-C6-C8-C9 -79°; C6-C8-C9-C10 -45°,2.3